Effects of one substituent (calculated, gas phase, 298.15 K, ±2 kJ/mol):

**Bond dissociation enthalpy**

| substituent | molecule | product | bond dissociation enthalpy (kJ/mol) |
| --- | --- | --- | --- |
| hydroxymethyl | CN(C)CCCCCO | CN(C)CC[CH]CCO + [H] | 395.7 |
| methylsulfonyl | CN(C)CCCCS(C)(=O)=O | CN(C)CC[CH]CS(C)(=O)=O + [H] | 399.9 |
| bromo | CN(C)CCCCBr | CN(C)CC[CH]CBr + [H] | 403.0 |
| methylthio | CSCCCCN(C)C | CSC[CH]CCN(C)C + [H] | 403.1 |
| carbamoyl | CN(C)CCCCC(N)=O | CN(C)CC[CH]CC(N)=O + [H] | 404.2 |
| mercapto | CN(C)CCCCS | CN(C)CC[CH]CS + [H] | 404.2 |
| aminomethyl | CN(C)CCCCCN | CN(C)CC[CH]CCN + [H] | 404.5 |
| tert-butyl | CN(C)CCCCC(C)(C)C | CN(C)CC[CH]CC(C)(C)C + [H] | 410.8 |
| chloro | CN(C)CCCCCl | CN(C)CC[CH]CCl + [H] | 410.8 |
| dimethylamino | CN(C)CCCCN(C)C | CN(C)C[CH]CCN(C)C + [H] | 411.5 |
| H | CCCCN(C)C | C[CH]CCN(C)C + [H] | 412.2 |
| formyl | CN(C)CCCCC=O | CN(C)CC[CH]CC=O + [H] | 412.2 |
| nitro | CN(C)CCCC[N+](=O)[O-] | CN(C)CC[CH]C[N+](=O)[O-] + [H] | 412.3 |
| acetyl | CC(=O)CCCCN(C)C | CC(=O)C[CH]CCN(C)C + [H] | 412.3 |
| hydroxy | CN(C)CCCCO | CN(C)CC[CH]CO + [H] | 412.5 |
| isopropyl | CC(C)CCCCN(C)C | CC(C)C[CH]CCN(C)C + [H] | 412.7 |
| benzyl | CN(C)CCCCCc1ccccc1 | CN(C)CC[CH]CCc1ccccc1 + [H] | 413.0 |
| methoxycarbonyl | COC(=O)CCCCN(C)C | COC(=O)C[CH]CCN(C)C + [H] | 413.0 |
| methyl | CCCCCN(C)C | CC[CH]CCN(C)C + [H] | 413.4 |
| ethyl | CCCCCCN(C)C | CCC[CH]CCN(C)C + [H] | 414.5 |
| acetoxy | CC(=O)OCCCCN(C)C | CC(=O)OC[CH]CCN(C)C + [H] | 414.6 |
| phenyl | CN(C)CCCCc1ccccc1 | CN(C)CC[CH]Cc1ccccc1 + [H] | 414.7 |
| acetamido | CC(=O)NCCCCN(C)C | CC(=O)NC[CH]CCN(C)C + [H] | 415.1 |
| cyclopropyl | CN(C)CCCCC1CC1 | CN(C)CC[CH]CC1CC1 + [H] | 415.2 |
| amino | CN(C)CCCCN | CN(C)CC[CH]CN + [H] | 415.2 |
| trifluoromethyl | CN(C)CCCCC(F)(F)F | CN(C)CC[CH]CC(F)(F)F + [H] | 415.7 |
| vinyl | C=CCCCCN(C)C | C=CC[CH]CCN(C)C + [H] | 416.0 |
| carboxy | CN(C)CCCCC(=O)O | CN(C)CC[CH]CC(=O)O + [H] | 417.4 |
| fluoro | CN(C)CCCCF | CN(C)CC[CH]CF + [H] | 417.8 |
| ethynyl | C#CCCCCN(C)C | C#CC[CH]CCN(C)C + [H] | 418.9 |
| methoxy | COCCCCN(C)C | COC[CH]CCN(C)C + [H] | 419.0 |
| cyano | CN(C)CCCCC#N | CN(C)CC[CH]CC#N + [H] | 419.8 |

| substituent | molecule | product | bond dissociation enthalpy (kJ/mol) |
| --- | --- | --- | --- |
| methylthio | C#CCPCSC | C#CC[P]CSC + [H] | 338.8 |
| H | C#CCPC | C#CC[P]C + [H] | 338.9 |
| difluoromethyl | C#CCPCC(F)F | C#CC[P]CC(F)F + [H] | 339.4 |
| isopropenyl | C#CCPCC(=C)C | C#CC[P]CC(=C)C + [H] | 339.5 |
| chloro | C#CCPCCl | C#CC[P]CCl + [H] | 339.9 |
| hydroxymethyl | C#CCPCCO | C#CC[P]CCO + [H] | 341.2 |
| benzyl | C#CCPCCc1ccccc1 | C#CC[P]CCc1ccccc1 + [H] | 342.7 |
| trifluoromethoxy | C#CCPCOC(F)(F)F | C#CC[P]COC(F)(F)F + [H] | 344.3 |

**Deprotonation enthalpy**

| substituent | molecule | product | deprotonation enthalpy (kJ/mol) |
| --- | --- | --- | --- |
| nitro | NC(=O)CC(O)C[N+](=O)[O-] | NC(=O)CC(O)[CH-][N+](=O)[O-] | 1420.1 |
| peroxycarboxy | NC(=O)CC(O)CC(=O)OO | NC(=O)CC(O)[CH-]C(=O)OO | 1441.7 |
| formyl | NC(=O)CC(O)CC=O | NC(=O)CC(O)[CH-]C=O | 1442.9 |
| acetyl | CC(=O)CC(O)CC(N)=O | CC(=O)[CH-]C(O)CC(N)=O | 1455.0 |
| carboxy | NC(=O)CC(O)CC(=O)O | NC(=O)CC(O)[CH-]C(=O)O | 1471.8 |
| methylsulfonyl | CS(=O)(=O)CC(O)CC(N)=O | CS(=O)(=O)[CH-]C(O)CC(N)=O | 1481.1 |
| methoxycarbonyl | COC(=O)CC(O)CC(N)=O | COC(=O)[CH-]C(O)CC(N)=O | 1485.5 |
| carbamoyl | NC(=O)CC(O)CC(N)=O | NC(=O)[CH-]C(O)CC(N)=O | 1497.3 |
| cyano | N#CCC(O)CC(N)=O | N#C[CH-]C(O)CC(N)=O | 1497.4 |